**Conformers, computed (gas phase, atoms numbered as in the SMILES, hydrogens last, ±0.1 kcal/mol)**

OCC/C=N\CCO

conformer: shape | energy above the lowest (kcal/mol)
1: H9-O1-C2-C3 65°; O1-C2-C3-C4 -65°; C2-C3-C4-N5 104°; C4-N5-C6-C7 179°; N5-C6-C7-O8 56°; hydrogen bond O8-H···N5 2.28 Å | 0.00
2: H9-O1-C2-C3 -178°; O1-C2-C3-C4 63°; C2-C3-C4-N5 127°; C4-N5-C6-C7 -172°; N5-C6-C7-O8 -56°; hydrogen bond O8-H···N5 2.26 Å | 0.88
3: H9-O1-C2-C3 174°; O1-C2-C3-C4 -63°; C2-C3-C4-N5 -106°; C4-N5-C6-C7 178°; N5-C6-C7-O8 -57°; hydrogen bond O8-H···N5 2.29 Å | 0.92
4: H9-O1-C2-C3 180°; O1-C2-C3-C4 176°; C2-C3-C4-N5 107°; C4-N5-C6-C7 179°; N5-C6-C7-O8 57°; hydrogen bond O8-H···N5 2.29 Å | 0.94
5: H9-O1-C2-C3 66°; O1-C2-C3-C4 174°; C2-C3-C4-N5 100°; C4-N5-C6-C7 -180°; N5-C6-C7-O8 57° | 1.22

CN(c1cnns1)c1nc([C@@H](Cl)CO)nnc1CN

1: C1-N2-C3-C4 15°; C1-N2-C8-N9 160°; N9-C10-C11-Cl12 -67°; C10-C11-C13-O14 59°; C11-C13-O14-H27 -174° | 0.00
2: C1-N2-C3-C4 122°; C1-N2-C8-N9 -12°; N9-C10-C11-Cl12 66°; C10-C11-C13-O14 62°; C11-C13-O14-H27 -74°; hydrogen bond O14-H···N15 2.19 Å | 0.70
3: C1-N2-C3-C4 74°; C1-N2-C8-N9 5°; N9-C10-C11-Cl12 76°; C10-C11-C13-O14 -64°; C11-C13-O14-H27 59°; hydrogen bond O14-H···N15 2.05 Å | 2.58
4: C1-N2-C3-C4 139°; C1-N2-C8-N9 -21°; N9-C10-C11-Cl12 78°; C10-C11-C13-O14 -64°; C11-C13-O14-H27 59°; hydrogen bond O14-H···N15 2.06 Å | 3.22
5: C1-N2-C3-C4 -149°; C1-N2-C8-N9 19°; N9-C10-C11-Cl12 -38°; C10-C11-C13-O14 -58°; C11-C13-O14-H27 -55° | 3.42

CC(=O)O/C=N/C(=O)Cc1ccc(C)cc1

1: C1-C2-O4-C5 -180°; C2-O4-C5-N6 -177°; C5-N6-C7-O8 79°; N6-C7-C9-C10 71°; C7-C9-C10-C11 66° | 0.00
2: C1-C2-O4-C5 -177°; C2-O4-C5-N6 -175°; C5-N6-C7-O8 68°; N6-C7-C9-C10 70°; C7-C9-C10-C11 73° | 0.01
3: C1-C2-O4-C5 -178°; C2-O4-C5-N6 -175°; C5-N6-C7-O8 65°; N6-C7-C9-C10 68°; C7-C9-C10-C11 76° | 0.04
4: C1-C2-O4-C5 176°; C2-O4-C5-N6 174°; C5-N6-C7-O8 -45°; N6-C7-C9-C10 -170°; C7-C9-C10-C11 -67° | 1.30

CC(=O)O/C=N\C(=O)Cc1ccc(C)cc1

1: C1-C2-O4-C5 -180°; C2-O4-C5-N6 -167°; C5-N6-C7-O8 -87°; N6-C7-C9-C10 -72°; C7-C9-C10-C11 -84° | 0.00
2: C1-C2-O4-C5 -180°; C2-O4-C5-N6 168°; C5-N6-C7-O8 87°; N6-C7-C9-C10 70°; C7-C9-C10-C11 85° | 0.03

O=C(N[C@@H]1CNCSC1)N[C@@H]1C[C@@H]2SCC[C@@H]2CO1

1: O1-C2-N3-C4 6°; C2-N3-C4-C5 61°; O1-C2-N10-C11 19°; C2-N10-C11-C12 -162°; N3 on C4 equatorial; N10 on C11 equatorial; S14 on C13 equatorial; C16 on C17 axial | 0.00
2: O1-C2-N3-C4 5°; C2-N3-C4-C5 53°; O1-C2-N10-C11 163°; C2-N10-C11-C12 -168°; hydrogen bond N3-H···O19 2.12 Å; hydrogen bond N6-H···O1 2.15 Å | 0.86
3: O1-C2-N3-C4 10°; C2-N3-C4-C5 -163°; O1-C2-N10-C11 13°; C2-N10-C11-C12 -72° | 2.90
4: O1-C2-N3-C4 8°; C2-N3-C4-C5 -163°; O1-C2-N10-C11 166°; C2-N10-C11-C12 -168°; hydrogen bond N3-H···O19 2.14 Å | 2.99
5: O1-C2-N3-C4 -6°; C2-N3-C4-C5 66°; O1-C2-N10-C11 -149°; C2-N10-C11-C12 -93° | 6.95

O=C(N[C@@H]1CNCSC1)N[C@@H]1C[C@@H]2SCC[C@H]2CO1

1: O1-C2-N3-C4 6°; C2-N3-C4-C5 -163°; O1-C2-N10-C11 171°; C2-N10-C11-C12 -168°; N3 on C4 equatorial; N10 on C11 equatorial; S14 on C13 equatorial; C16 on C17 equatorial; hydrogen bond N3-H···O19 2.15 Å | 0.00
2: O1-C2-N3-C4 2°; C2-N3-C4-C5 55°; O1-C2-N10-C11 169°; C2-N10-C11-C12 -168°; hydrogen bond N3-H···O19 2.16 Å; hydrogen bond N6-H···O1 2.16 Å | 3.27
3: O1-C2-N3-C4 5°; C2-N3-C4-C5 -85°; O1-C2-N10-C11 174°; C2-N10-C11-C12 -171°; hydrogen bond N3-H···O19 2.15 Å | 4.06
4: O1-C2-N3-C4 1°; C2-N3-C4-C5 55°; O1-C2-N10-C11 18°; C2-N10-C11-C12 -159°; hydrogen bond N6-H···O1 2.18 Å | 4.11
5: O1-C2-N3-C4 -6°; C2-N3-C4-C5 66°; O1-C2-N10-C11 -159°; C2-N10-C11-C12 58°; N3 on C4 equatorial; N10 on C11 equatorial; S14 on C13 equatorial; C16 on C17 equatorial; hydrogen bond N3-H···O19 2.05 Å | 5.86